Conformers (computed, gas phase, atoms numbered as in the SMILES, hydrogens last, from a machine-learned potential, ±0.4 kJ/mol):

O=C(O)[C@@H]1CC[C@@H](c2ccco2)C1

conformer: shape | energy above the lowest (kJ/mol)
1: O1-C2-O3-H14 -1°; O1-C2-C4-C5 99°; C6-C7-C8-C9 -123° | 0.00
2: O1-C2-O3-H14 1°; O1-C2-C4-C5 20°; C6-C7-C8-C9 -118° | 0.69
3: O1-C2-O3-H14 1°; O1-C2-C4-C5 15°; C6-C7-C8-C9 -4° | 0.79
4: O1-C2-O3-H14 -1°; O1-C2-C4-C5 102°; C6-C7-C8-C9 114° | 1.18
5: O1-C2-O3-H14 -1°; O1-C2-C4-C5 93°; C6-C7-C8-C9 -108° | 2.78

O=C(O)[C@@H]1CC[C@H](c2ccco2)C1

1: O1-C2-O3-H14 1°; O1-C2-C4-C5 10°; C6-C7-C8-C9 121° | 0.00
2: O1-C2-O3-H14 1°; O1-C2-C4-C5 14°; C6-C7-C8-C9 116° | 0.16
3: O1-C2-O3-H14 1°; O1-C2-C4-C5 13°; C6-C7-C8-C9 -3° | 0.26
4: O1-C2-O3-H14 1°; O1-C2-C4-C5 14°; C6-C7-C8-C9 -116° | 0.74
5: O1-C2-O3-H14 1°; O1-C2-C4-C5 -6°; C6-C7-C8-C9 117° | 2.62

N#CCCC(=O)/C=C/CCO

1: C2-C3-C4-C5 180°; C3-C4-C5-O6 0°; C4-C5-C7-C8 -1°; C7-C8-C9-C10 122°; C8-C9-C10-O11 61° | 0.00
2: C2-C3-C4-C5 -179°; C3-C4-C5-O6 1°; C4-C5-C7-C8 -176°; C7-C8-C9-C10 108°; C8-C9-C10-O11 -66° | 1.08
3: C2-C3-C4-C5 72°; C3-C4-C5-O6 11°; C4-C5-C7-C8 -2°; C7-C8-C9-C10 119°; C8-C9-C10-O11 60° | 4.32
4: C2-C3-C4-C5 180°; C3-C4-C5-O6 0°; C4-C5-C7-C8 179°; C7-C8-C9-C10 -121°; C8-C9-C10-O11 -177° | 4.39
5: C2-C3-C4-C5 -180°; C3-C4-C5-O6 -1°; C4-C5-C7-C8 0°; C7-C8-C9-C10 -116°; C8-C9-C10-O11 -175° | 4.64

ClC[C@@H](Cl)COc1ccccc1

1: Cl1-C2-C3-Cl4 175°; C2-C3-C5-O6 -52°; C3-C5-O6-C7 -180°; C5-O6-C7-C8 180° | 0.00
2: Cl1-C2-C3-Cl4 -64°; C2-C3-C5-O6 60°; C3-C5-O6-C7 -180°; C5-O6-C7-C8 -1° | 0.98
3: Cl1-C2-C3-Cl4 66°; C2-C3-C5-O6 63°; C3-C5-O6-C7 -179°; C5-O6-C7-C8 -1° | 2.97
4: Cl1-C2-C3-Cl4 173°; C2-C3-C5-O6 175°; C3-C5-O6-C7 179°; C5-O6-C7-C8 4° | 3.16
5: Cl1-C2-C3-Cl4 -65°; C2-C3-C5-O6 57°; C3-C5-O6-C7 77°; C5-O6-C7-C8 -175° | 3.79

COc1cc2nscc2cc1C(C)C

1: C1-O2-C3-C4 1°; C10-C11-C12-C13 104° | 0.00
2: C1-O2-C3-C4 0°; C10-C11-C12-C13 -116° | 4.22

CN(C)[C@@H]1CO[C@@H](C(=O)N=[N+]=[N-])C1

1: C1-N2-C4-C5 176°; O6-C7-C8-O9 22°; C7-C8-N10-N11 -177° | 0.00
2: C1-N2-C4-C5 176°; O6-C7-C8-O9 -161°; C7-C8-N10-N11 178° | 1.01
3: C1-N2-C4-C5 -174°; O6-C7-C8-O9 22°; C7-C8-N10-N11 -176° | 3.31
4: C1-N2-C4-C5 -74°; O6-C7-C8-O9 22°; C7-C8-N10-N11 -177° | 4.03